# Conformers of C=C(/C=C/c1ccc([N+](=O)[O-])cc1)C(C)C, computed (isolated molecules, atoms numbered as in the SMILES, hydrogens last, machine-learned potential, ±0.4 kJ/mol)

conformer: shape | ΔE (kJ/mol)
1: C1-C2-C3-C4 -176°; C3-C4-C5-C6 176°; C7-C8-N9-O10 -1°; C1-C2-C14-C15 19° | 0.00
2: C1-C2-C3-C4 -180°; C3-C4-C5-C6 -171°; C7-C8-N9-O10 -180°; C1-C2-C14-C15 116° | 8.05
3: C1-C2-C3-C4 37°; C3-C4-C5-C6 13°; C7-C8-N9-O10 -1°; C1-C2-C14-C15 112° | 8.51